## Effects of one substituent (computed, gas phase, 298.15 K, ±2 kJ/mol)

### Bond dissociation enthalpy

substituent: molecule; product; bond dissociation enthalpy (kJ/mol)
cyclopropyl: CN(C)C(NC(=O)c1ccccc1)C1CC1; CN(C)C(NC(=O)c1[c]cccc1)C1CC1 + [H]; 462.4
tert-butyl: CN(C)C(NC(=O)c1ccccc1)C(C)(C)C; CN(C)C(NC(=O)c1[c]cccc1)C(C)(C)C + [H]; 462.4
hydroxymethyl: CN(C)C(CO)NC(=O)c1ccccc1; CN(C)C(CO)NC(=O)c1[c]cccc1 + [H]; 462.5
vinyl: C=CC(NC(=O)c1ccccc1)N(C)C; C=CC(NC(=O)c1[c]cccc1)N(C)C + [H]; 462.6
methyl: CC(NC(=O)c1ccccc1)N(C)C; CC(NC(=O)c1[c]cccc1)N(C)C + [H]; 462.7
cyano: CN(C)C(C#N)NC(=O)c1ccccc1; CN(C)C(C#N)NC(=O)c1[c]cccc1 + [H]; 463.4
fluoro: CN(C)C(F)NC(=O)c1ccccc1; CN(C)C(F)NC(=O)c1[c]cccc1 + [H]; 463.4
amino: CN(C)C(N)NC(=O)c1ccccc1; CN(C)C(N)NC(=O)c1[c]cccc1 + [H]; 463.5
ethynyl: C#CC(NC(=O)c1ccccc1)N(C)C; C#CC(NC(=O)c1[c]cccc1)N(C)C + [H]; 463.6
chloro: CN(C)C(Cl)NC(=O)c1ccccc1; CN(C)C(Cl)NC(=O)c1[c]cccc1 + [H]; 463.7
bromo: CN(C)C(Br)NC(=O)c1ccccc1; CN(C)C(Br)NC(=O)c1[c]cccc1 + [H]; 463.8
methoxy: COC(NC(=O)c1ccccc1)N(C)C; COC(NC(=O)c1[c]cccc1)N(C)C + [H]; 464.0
nitro: CN(C)C(NC(=O)c1ccccc1)[N+](=O)[O-]; CN(C)C(NC(=O)c1[c]cccc1)[N+](=O)[O-] + [H]; 464.2
methylsulfonyl: CN(C)C(NC(=O)c1ccccc1)S(C)(=O)=O; CN(C)C(NC(=O)c1[c]cccc1)S(C)(=O)=O + [H]; 464.3
acetoxy: CC(=O)OC(NC(=O)c1ccccc1)N(C)C; CC(=O)OC(NC(=O)c1[c]cccc1)N(C)C + [H]; 464.5
hydroxy: CN(C)C(O)NC(=O)c1ccccc1; CN(C)C(O)NC(=O)c1[c]cccc1 + [H]; 464.7
formyl: CN(C)C(C=O)NC(=O)c1ccccc1; CN(C)C(C=O)NC(=O)c1[c]cccc1 + [H]; 465.3
carbamoyl: CN(C)C(NC(=O)c1ccccc1)C(N)=O; CN(C)C(NC(=O)c1[c]cccc1)C(N)=O + [H]; 466.2
acetamido: CC(=O)NC(NC(=O)c1ccccc1)N(C)C; CC(=O)NC(NC(=O)c1[c]cccc1)N(C)C + [H]; 467.5
isopropyl: CC(C)C(NC(=O)c1ccccc1)N(C)C; CC(C)C(NC(=O)c1[c]cccc1)N(C)C + [H]; 474.2

benzyl: C=Cc1cccc(OCCc2ccccc2)c1; C=Cc1c[c]cc(OCCc2ccccc2)c1 + [H]; 469.9
ethyl: C=Cc1cccc(OCCC)c1; C=Cc1c[c]cc(OCCC)c1 + [H]; 470.0
isopropyl: C=Cc1cccc(OCC(C)C)c1; C=Cc1c[c]cc(OCC(C)C)c1 + [H]; 470.6
methyl: C=Cc1cccc(OCC)c1; C=Cc1c[c]cc(OCC)c1 + [H]; 470.6
H: C=Cc1cccc(OC)c1; C=Cc1c[c]cc(OC)c1 + [H]; 470.7
aminomethyl: C=Cc1cccc(OCCN)c1; C=Cc1c[c]cc(OCCN)c1 + [H]; 470.8
vinyl: C=CCOc1cccc(C=C)c1; C=CCOc1c[c]cc(C=C)c1 + [H]; 470.9
dimethylamino: C=Cc1cccc(OCN(C)C)c1; C=Cc1c[c]cc(OCN(C)C)c1 + [H]; 471.0
hydroxymethyl: C=Cc1cccc(OCCO)c1; C=Cc1c[c]cc(OCCO)c1 + [H]; 471.2
amino: C=Cc1cccc(OCN)c1; C=Cc1c[c]cc(OCN)c1 + [H]; 471.2
methoxy: C=Cc1cccc(OCOC)c1; C=Cc1c[c]cc(OCOC)c1 + [H]; 471.3
acetamido: C=Cc1cccc(OCNC(C)=O)c1; C=Cc1c[c]cc(OCNC(C)=O)c1 + [H]; 471.3
methylthio: C=Cc1cccc(OCSC)c1; C=Cc1c[c]cc(OCSC)c1 + [H]; 471.6
mercapto: C=Cc1cccc(OCS)c1; C=Cc1c[c]cc(OCS)c1 + [H]; 471.7
methoxycarbonyl: C=Cc1cccc(OCC(=O)OC)c1; C=Cc1c[c]cc(OCC(=O)OC)c1 + [H]; 471.8
acetyl: C=Cc1cccc(OCC(C)=O)c1; C=Cc1c[c]cc(OCC(C)=O)c1 + [H]; 472.0
formyl: C=Cc1cccc(OCC=O)c1; C=Cc1c[c]cc(OCC=O)c1 + [H]; 472.1
fluoro: C=Cc1cccc(OCF)c1; C=Cc1c[c]cc(OCF)c1 + [H]; 472.2
chloro: C=Cc1cccc(OCCl)c1; C=Cc1c[c]cc(OCCl)c1 + [H]; 472.6
bromo: C=Cc1cccc(OCBr)c1; C=Cc1c[c]cc(OCBr)c1 + [H]; 472.8

### Deprotonation enthalpy

substituent: molecule; product; deprotonation enthalpy (kJ/mol)
nitro: O=[N+]([O-])c1c[nH]c2cc(-c3ccccc3)ccc12; O=[N+]([O-])c1c[n-]c2cc(-c3ccccc3)ccc12; 1361.0
cyano: N#Cc1c[nH]c2cc(-c3ccccc3)ccc12; N#Cc1c[n-]c2cc(-c3ccccc3)ccc12; 1377.7
formyl: O=Cc1c[nH]c2cc(-c3ccccc3)ccc12; O=Cc1c[n-]c2cc(-c3ccccc3)ccc12; 1387.6
acetyl: CC(=O)c1c[nH]c2cc(-c3ccccc3)ccc12; CC(=O)c1c[n-]c2cc(-c3ccccc3)ccc12; 1395.5
carbamoyl: NC(=O)c1c[nH]c2cc(-c3ccccc3)ccc12; NC(=O)c1c[n-]c2cc(-c3ccccc3)ccc12; 1401.6
ethynyl: C#Cc1c[nH]c2cc(-c3ccccc3)ccc12; C#Cc1c[n-]c2cc(-c3ccccc3)ccc12; 1413.0
bromo: Brc1c[nH]c2cc(-c3ccccc3)ccc12; Brc1c[n-]c2cc(-c3ccccc3)ccc12; 1413.3
mercapto: Sc1c[nH]c2cc(-c3ccccc3)ccc12; Sc1c[n-]c2cc(-c3ccccc3)ccc12; 1418.3
methylthio: CSc1c[nH]c2cc(-c3ccccc3)ccc12; CSc1c[n-]c2cc(-c3ccccc3)ccc12; 1420.2
vinyl: C=Cc1c[nH]c2cc(-c3ccccc3)ccc12; C=Cc1c[n-]c2cc(-c3ccccc3)ccc12; 1423.0
hydroxymethyl: OCc1c[nH]c2cc(-c3ccccc3)ccc12; OCc1c[n-]c2cc(-c3ccccc3)ccc12; 1425.9
fluoro: Fc1c[nH]c2cc(-c3ccccc3)ccc12; Fc1c[n-]c2cc(-c3ccccc3)ccc12; 1429.1
aminomethyl: NCc1c[nH]c2cc(-c3ccccc3)ccc12; NCc1c[n-]c2cc(-c3ccccc3)ccc12; 1435.9
cyclopropyl: c1ccc(-c2ccc3c(C4CC4)c[nH]c3c2)cc1; c1ccc(-c2ccc3c(C4CC4)c[n-]c3c2)cc1; 1445.0
H: c1ccc(-c2ccc3cc[nH]c3c2)cc1; c1ccc(-c2ccc3cc[n-]c3c2)cc1; 1446.3
ethyl: CCc1c[nH]c2cc(-c3ccccc3)ccc12; CCc1c[n-]c2cc(-c3ccccc3)ccc12; 1448.2
dimethylamino: CN(C)c1c[nH]c2cc(-c3ccccc3)ccc12; CN(C)c1c[n-]c2cc(-c3ccccc3)ccc12; 1448.5
methoxy: COc1c[nH]c2cc(-c3ccccc3)ccc12; COc1c[n-]c2cc(-c3ccccc3)ccc12; 1448.7
methyl: Cc1c[nH]c2cc(-c3ccccc3)ccc12; Cc1c[n-]c2cc(-c3ccccc3)ccc12; 1451.2
amino: Nc1c[nH]c2cc(-c3ccccc3)ccc12; Nc1c[n-]c2cc(-c3ccccc3)ccc12; 1453.2